**Bond lengths and angles of C[Si](C)(C)N1CCCC1, computed (isolated molecules, atoms numbered as in the SMILES, hydrogens last)**

bond,length (Å)
C1-Si2,1.874
Si2-C3,1.865
Si2-C4,1.865
Si2-N5,1.718
N5-C6,1.462
C6-C7,1.523
C7-C8,1.525
C8-C9,1.531
C9-N5,1.469

angle,value (degrees)
C1-Si2-C3,108.4
C1-Si2-C4,108.7
C1-Si2-N5,112.3
C3-Si2-C4,111.3
C3-Si2-N5,108.1
C4-Si2-N5,108.1
Si2-N5-C6,123.8
Si2-N5-C9,122.4
C6-N5-C9,110.0
N5-C6-C7,103.6
C6-C7-C8,101.8
C7-C8-C9,103.0
C8-C9-N5,104.9